Distorted molecules: computed positions (Å) and forces (eV/Å, ±0.009); atoms in the order of the SMILES, hydrogens last

OCC/C=C\[C@H](O)Cc1ccccc1

Energy above the relaxed shape: 0.450 eV

atom  x (Å)   y (Å)   z (Å)   Fx (eV/Å)  Fy (eV/Å)  Fz (eV/Å)
O1    0.498   0.426   2.027   0.011      -0.021     -0.027
C2    -0.743  0.442   2.700   0.001      -0.021     0.003
C3    -1.899  0.829   1.784   -0.020     0.000      -0.030
C4    -2.216  -0.254  0.798   -0.006     -0.004     0.022
C5    -1.940  -0.280  -0.510  -0.033     0.009      0.009
C6    -1.287  0.802   -1.312  0.056      0.011      -0.152
O7    -2.227  1.370   -2.228  7.476      -1.969     -4.392
C8    -0.152  0.264   -2.180  0.032      0.003      0.042
C9    1.012   -0.230  -1.369  0.027      -0.006     0.001
C10   2.032   0.643   -0.990  -0.019     -0.042     0.014
C11   3.088   0.205   -0.199  -0.001     0.021      -0.010
C12   3.142   -1.117  0.225   -0.016     -0.030     0.004
C13   2.134   -1.999  -0.149  0.033      -0.003     0.016
C14   1.078   -1.558  -0.940  -0.033     0.022      -0.011
H15   0.466   -0.230  1.321   -0.002     0.025      0.027
H16   -0.950  -0.525  3.171   0.004      0.011      -0.002
H17   -0.639  1.183   3.491   0.000      -0.002     0.005
H18   -2.782  1.009   2.403   0.007      0.003      -0.002
H19   -1.647  1.766   1.289   -0.006     -0.006     0.008
H20   -2.707  -1.128  1.219   0.014      0.013      -0.011
H21   -2.244  -1.148  -1.086  0.002      -0.005     -0.001
H22   -0.887  1.579   -0.655  -0.003     0.003      -0.013
H23   -2.929  1.551   -1.794  -7.524     1.965      4.517
H24   0.163   1.071   -2.842  -0.009     -0.009     0.005
H25   -0.554  -0.536  -2.805  -0.004     0.001      -0.005
H26   1.992   1.675   -1.312  0.002      0.020      -0.009
H27   3.864   0.899   0.092   0.009      0.005      0.003
H28   3.959   -1.457  0.845   -0.002     0.006      -0.005
H29   2.169   -3.031  0.174   -0.001     0.004      -0.002
H30   0.298   -2.249  -1.231  0.007      -0.002     0.000

F/N=C\C=C\C(F)(F)F

Energy above the relaxed shape: 1.020 eV

atom  x (Å)   y (Å)   z (Å)   Fx (eV/Å)  Fy (eV/Å)  Fz (eV/Å)
F1    1.696   -2.637  -0.271  1.132      -0.813     -0.998
N2    0.692   -2.864  0.642   -0.769     3.024      0.461
C3    0.122   -1.675  0.774   -2.429     -5.307     3.048
C4    0.224   -0.535  0.036   6.137      0.353      -4.091
C5    -0.455  0.520   0.229   -4.643     4.207      0.665
C6    -0.355  1.822   -0.534  1.640      1.082      -0.954
F7    0.696   1.870   -1.434  -1.738     -0.901     0.203
F8    -0.006  2.817   0.285   -0.757     0.038      0.727
F9    -1.520  2.202   -1.143  1.485      -0.886     0.546
H10   -0.726  -1.745  1.520   1.045      0.130      -0.790
H11   1.136   -0.403  -0.717  -2.134     -0.651     1.535
H12   -1.354  0.584   0.897   1.031      -0.276     -0.354